Tautomers, calculated (gas phase, 298.15 K, from a machine-learned potential, ±1.9 kJ/mol):

tautomer A	tautomer B	ΔH (A to B) (kJ/mol)	ΔG (A to B) (kJ/mol)	B at equilibrium (%)
OC(CC1CC1)=NCBr	O=C(CC1CC1)NCBr	-56.4	-56.7	>99
OC(=CC1CC1)NCBr	O=C(CC1CC1)NCBr	-85.7	-86.7	>99
OC(CC1CC1)=NCC1CC1	O=C(CC1CC1)NCC1CC1	-61.9	-62.3	>99
OC(=CC1CC1)NCC1CC1	O=C(CC1CC1)NCC1CC1	-94.0	-94.8	>99